**Computed conformers (gas phase, atoms numbered as in the SMILES, hydrogens last, machine-learned potential, ±0.1 kcal/mol)**

C=C(C)/C=C\C=C\c1ccc(C(F)(F)F)cc1

conformer,shape,energy above the lowest (kcal/mol)
1,C1-C2-C4-C5 -180°; C4-C5-C6-C7 179°; C6-C7-C8-C9 -172°; C10-C11-C12-F13 166°,0.00
2,C1-C2-C4-C5 44°; C4-C5-C6-C7 -172°; C6-C7-C8-C9 14°; C10-C11-C12-F13 88°,0.41
3,C1-C2-C4-C5 167°; C4-C5-C6-C7 -47°; C6-C7-C8-C9 171°; C10-C11-C12-F13 9°,4.52
4,C1-C2-C4-C5 -172°; C4-C5-C6-C7 51°; C6-C7-C8-C9 16°; C10-C11-C12-F13 104°,4.57

CN(/C=C/CCl)CC1CC1

conformer,shape,energy above the lowest (kcal/mol)
1,C1-N2-C3-C4 -7°; C3-C4-C5-Cl6 -112°; C1-N2-C7-C8 -67°; N2-C7-C8-C9 158°,0.00
2,C1-N2-C3-C4 -7°; C3-C4-C5-Cl6 106°; C1-N2-C7-C8 -68°; N2-C7-C8-C9 158°,0.03
3,C1-N2-C3-C4 7°; C3-C4-C5-Cl6 109°; C1-N2-C7-C8 65°; N2-C7-C8-C9 152°,0.17
4,C1-N2-C3-C4 7°; C3-C4-C5-Cl6 -106°; C1-N2-C7-C8 68°; N2-C7-C8-C9 155°,0.22
5,C1-N2-C3-C4 -154°; C3-C4-C5-Cl6 107°; C1-N2-C7-C8 71°; N2-C7-C8-C9 -89°,0.84

CN(/C=C\CCl)CC1CC1

conformer,shape,energy above the lowest (kcal/mol)
1,C1-N2-C3-C4 2°; C3-C4-C5-Cl6 92°; C1-N2-C7-C8 72°; N2-C7-C8-C9 -157°,0.00
2,C1-N2-C3-C4 3°; C3-C4-C5-Cl6 92°; C1-N2-C7-C8 71°; N2-C7-C8-C9 83°,0.22
3,C1-N2-C3-C4 1°; C3-C4-C5-Cl6 -84°; C1-N2-C7-C8 71°; N2-C7-C8-C9 -158°,0.84
4,C1-N2-C3-C4 -169°; C3-C4-C5-Cl6 -101°; C1-N2-C7-C8 -58°; N2-C7-C8-C9 -79°,0.99
5,C1-N2-C3-C4 178°; C3-C4-C5-Cl6 96°; C1-N2-C7-C8 70°; N2-C7-C8-C9 -89°,1.35

C#C[C@@]1(Cl)[C@@H]([N+](=O)[O-])[C@@H]1NS(=O)(=O)c1ccccn1

conformer,shape,energy above the lowest (kcal/mol)
1,C3-C5-N6-O7 47°; C5-C9-N10-S11 88°; C9-N10-S11-O12 -177°; N10-S11-C14-C15 126°,0.00
2,C3-C5-N6-O7 53°; C5-C9-N10-S11 53°; C9-N10-S11-O12 169°; N10-S11-C14-C15 121°,0.73
3,C3-C5-N6-O7 54°; C5-C9-N10-S11 179°; C9-N10-S11-O12 180°; N10-S11-C14-C15 119°,0.81
4,C3-C5-N6-O7 52°; C5-C9-N10-S11 96°; C9-N10-S11-O12 16°; N10-S11-C14-C15 -126°,1.89
5,C3-C5-N6-O7 -126°; C5-C9-N10-S11 66°; C9-N10-S11-O12 -27°; N10-S11-C14-C15 127°,2.04

C#C[C@@]1(Cl)[C@H](NS(=O)(=O)c2ccccn2)[C@@H]1[N+](=O)[O-]

conformer,shape,energy above the lowest (kcal/mol)
1,C3-C5-N6-S7 -179°; C5-N6-S7-O8 -39°; N6-S7-C10-C11 127°; C5-C16-N17-O18 153°; hydrogen bond N6-H···O19 2.18 Å,0.00
2,C3-C5-N6-S7 103°; C5-N6-S7-O8 48°; N6-S7-C10-C11 -113°; C5-C16-N17-O18 167°; hydrogen bond N6-H···O19 2.09 Å,0.52
3,C3-C5-N6-S7 105°; C5-N6-S7-O8 179°; N6-S7-C10-C11 -116°; C5-C16-N17-O18 165°; hydrogen bond N6-H···O19 2.10 Å,0.53
4,C3-C5-N6-S7 88°; C5-N6-S7-O8 -18°; N6-S7-C10-C11 126°; C5-C16-N17-O18 -9°; hydrogen bond N6-H···O18 2.03 Å,2.71

C#C[C@]1(Cl)[C@@H]([N+](=O)[O-])[C@@H]1NS(=O)(=O)c1ccccn1

conformer,shape,energy above the lowest (kcal/mol)
1,C3-C5-N6-O7 69°; C5-C9-N10-S11 73°; C9-N10-S11-O12 173°; N10-S11-C14-C15 -136°,0.00
2,C3-C5-N6-O7 54°; C5-C9-N10-S11 85°; C9-N10-S11-O12 50°; N10-S11-C14-C15 125°,0.20
3,C3-C5-N6-O7 67°; C5-C9-N10-S11 57°; C9-N10-S11-O12 8°; N10-S11-C14-C15 -122°,1.19
4,C3-C5-N6-O7 -117°; C5-C9-N10-S11 -179°; C9-N10-S11-O12 -48°; N10-S11-C14-C15 119°,1.30
5,C3-C5-N6-O7 -113°; C5-C9-N10-S11 -162°; C9-N10-S11-O12 -9°; N10-S11-C14-C15 -121°,3.16